Proton affinities, calculated (isolated molecules, 298.15 K, ±0.02 eV)

CC(O)(O)CN:

ion formed,atom,proton affinity (eV)
CC(O)(O)C[NH3+],N,9.596

CC(=O)C1(C)c2nc3nnsc3nc2CC1NO:

ion formed,atom,proton affinity (eV)
CC(=O)C1(C)c2[nH+]c3nnsc3nc2CC1NO,N,9.392
CC(=O)C1(C)c2nc3nnsc3nc2CC1[NH2+]O,N,9.273
CC(=O)C1(C)c2nc3[nH+]nsc3nc2CC1NO,N,9.192
CC(=O)C1(C)c2nc3nnsc3[nH+]c2CC1NO,N,9.074
CC(=O)C1(C)c2nc3n[nH+]sc3nc2CC1NO,N,8.975
CC(=[OH+])C1(C)c2nc3nnsc3nc2CC1NO,O,8.945

CC(=O)c1cccc(C(=O)NCC(F)(F)F)c1:

ion formed,atom,proton affinity (eV)
CC(=O)c1cccc(C(=[OH+])NCC(F)(F)F)c1,O,9.035
CC(=[OH+])c1cccc(C(=O)NCC(F)(F)F)c1,O,8.756

CC(=O)NCS(=O)(=O)NCC(C)(C)C:

ion formed,atom,proton affinity (eV)
CC(=[OH+])NCS(=O)(=O)NCC(C)(C)C,O,9.299

C=Cc1ccc2ccc(C)nc2c1:

ion formed,atom,proton affinity (eV)
C=Cc1ccc2ccc(C)[nH+]c2c1,N,10.095

N#CC1CN(Br)CCO1:

ion formed,atom,proton affinity (eV)
N#CC1C[NH+](Br)CCO1,N,8.918
[NH+]#CC1CN(Br)CCO1,N,8.155
N#CC1CN(Br)CC[OH+]1,O,7.682